# Conformers of C#CC[C@H]1O[C@@H]1[Si](C)(C)C, computed (gas phase, atoms numbered as in the SMILES, hydrogens last, machine-learned potential, ±0.4 kJ/mol)

conformer,shape,energy above the lowest (kJ/mol)
1,C2-C3-C4-O5 -162°; O5-C6-Si7-C8 70°,0.0
2,C2-C3-C4-O5 83°; O5-C6-Si7-C8 69°,3.4